# Calculated enthalpies of homolysis (gas phase, 298.15 K, ±2 kJ/mol)

## S=Cc1cccs1

{"bond": "C-C", "radicals_formed": "[CH]=S + [c]1cccs1", "enthalpy_of_homolysis_kj_per_mol": 456.1}
{"bond": "C-H", "radicals_formed": "S=[C]c1cccs1 + [H] (hydrogen atom)", "enthalpy_of_homolysis_kj_per_mol": 380.4}
{"bond": "C-H", "radicals_formed": "S=Cc1[c]ccs1 + [H] (hydrogen atom)", "enthalpy_of_homolysis_kj_per_mol": 485.2}
{"bond": "C-H", "radicals_formed": "S=Cc1c[c]cs1 + [H] (hydrogen atom)", "enthalpy_of_homolysis_kj_per_mol": 483.6}
{"bond": "C-H", "radicals_formed": "S=Cc1cc[c]s1 + [H] (hydrogen atom)", "enthalpy_of_homolysis_kj_per_mol": 490.5}

## CC(C)c1ccc2nc(S)[nH]c2c1

{"bond": "C-C", "radicals_formed": "[CH3] (methyl radical) + C[CH]c1ccc2nc(S)[nH]c2c1", "enthalpy_of_homolysis_kj_per_mol": 317.6}
{"bond": "C-C", "radicals_formed": "C[CH]C (isopropyl radical) + Sc1nc2cc[c]cc2[nH]1", "enthalpy_of_homolysis_kj_per_mol": 422.6}
{"bond": "C-S", "radicals_formed": "CC(C)c1ccc2n[c][nH]c2c1 + [SH] (sulfanyl radical)", "enthalpy_of_homolysis_kj_per_mol": 383.7}
{"bond": "C-H", "radicals_formed": "[CH2]C(C)c1ccc2nc(S)[nH]c2c1 + [H] (hydrogen atom)", "enthalpy_of_homolysis_kj_per_mol": 424.6}
{"bond": "C-H", "radicals_formed": "C[C](C)c1ccc2nc(S)[nH]c2c1 + [H] (hydrogen atom)", "enthalpy_of_homolysis_kj_per_mol": 362.1}
{"bond": "C-H", "radicals_formed": "CC(C)c1[c]cc2nc(S)[nH]c2c1 + [H] (hydrogen atom)", "enthalpy_of_homolysis_kj_per_mol": 470.2}
{"bond": "C-H", "radicals_formed": "CC(C)c1c[c]c2nc(S)[nH]c2c1 + [H] (hydrogen atom)", "enthalpy_of_homolysis_kj_per_mol": 478.5}
{"bond": "S-H", "radicals_formed": "CC(C)c1ccc2nc([S])[nH]c2c1 + [H] (hydrogen atom)", "enthalpy_of_homolysis_kj_per_mol": 326.1}
{"bond": "N-H", "radicals_formed": "CC(C)c1ccc2c(c1)[N]C(S)=N2 + [H] (hydrogen atom)", "enthalpy_of_homolysis_kj_per_mol": 385.9}
{"bond": "C-H", "radicals_formed": "CC(C)c1[c]c2[nH]c(S)nc2cc1 + [H] (hydrogen atom)", "enthalpy_of_homolysis_kj_per_mol": 473.4}

## CC#CCCC(Br)S(C)=O

{"bond": "C-C", "radicals_formed": "[CH3] (methyl radical) + [C]#CCCC(Br)S(C)=O", "enthalpy_of_homolysis_kj_per_mol": 526.2}
{"bond": "C-C", "radicals_formed": "[C]#CC + [CH2]CC(Br)S(C)=O", "enthalpy_of_homolysis_kj_per_mol": 524.0}
{"bond": "C-C", "radicals_formed": "[CH2]C#CC + [CH2]C(Br)S(C)=O", "enthalpy_of_homolysis_kj_per_mol": 328.4}
{"bond": "C-C", "radicals_formed": "[CH2]CC#CC + CS(=O)[CH]Br", "enthalpy_of_homolysis_kj_per_mol": 382.7}
{"bond": "C-Br", "radicals_formed": "CC#CCC[CH]S(C)=O + [Br] (bromine atom)", "enthalpy_of_homolysis_kj_per_mol": 287.9}
{"bond": "C-S", "radicals_formed": "CC#CCC[CH]Br + C[S]=O", "enthalpy_of_homolysis_kj_per_mol": 219.9}
{"bond": "C-S", "radicals_formed": "CC#CCCC(Br)[S]=O + [CH3] (methyl radical)", "enthalpy_of_homolysis_kj_per_mol": 229.8}
{"bond": "C-H", "radicals_formed": "[CH2]C#CCCC(Br)S(C)=O + [H] (hydrogen atom)", "enthalpy_of_homolysis_kj_per_mol": 384.7}
{"bond": "C-H", "radicals_formed": "CC#C[CH]CC(Br)S(C)=O + [H] (hydrogen atom)", "enthalpy_of_homolysis_kj_per_mol": 374.9}
{"bond": "C-H", "radicals_formed": "CC#CC[CH]C(Br)S(C)=O + [H] (hydrogen atom)", "enthalpy_of_homolysis_kj_per_mol": 412.3}
{"bond": "C-H", "radicals_formed": "CC#CCC[C](Br)S(C)=O + [H] (hydrogen atom)", "enthalpy_of_homolysis_kj_per_mol": 404.7}
{"bond": "C-H", "radicals_formed": "[CH2]S(=O)C(Br)CCC#CC + [H] (hydrogen atom)", "enthalpy_of_homolysis_kj_per_mol": 425.4}

## CN(C)C1CCC(Cc2ccccc2)C1

{"bond": "C-N", "radicals_formed": "[CH3] (methyl radical) + C[N]C1CCC(Cc2ccccc2)C1", "enthalpy_of_homolysis_kj_per_mol": 325.7}
{"bond": "C-N", "radicals_formed": "C[N]C + [CH]1CCC(Cc2ccccc2)C1", "enthalpy_of_homolysis_kj_per_mol": 321.4}
{"bond": "C-C", "radicals_formed": "CN(C)C1C[CH]CC1 + [CH2]c1ccccc1 (benzyl radical)", "enthalpy_of_homolysis_kj_per_mol": 312.0}
{"bond": "C-C", "radicals_formed": "[CH2]C1CCC(N(C)C)C1 + [c]1ccccc1 (phenyl radical)", "enthalpy_of_homolysis_kj_per_mol": 431.8}
{"bond": "C-H", "radicals_formed": "[CH2]N(C)C1CCC(Cc2ccccc2)C1 + [H] (hydrogen atom)", "enthalpy_of_homolysis_kj_per_mol": 388.6}
{"bond": "C-H", "radicals_formed": "CN(C)[C]1CCC(Cc2ccccc2)C1 + [H] (hydrogen atom)", "enthalpy_of_homolysis_kj_per_mol": 376.7}
{"bond": "C-H", "radicals_formed": "CN(C)C1[CH]CC(Cc2ccccc2)C1 + [H] (hydrogen atom)", "enthalpy_of_homolysis_kj_per_mol": 408.6}
{"bond": "C-H", "radicals_formed": "CN(C)C1C[CH]C(Cc2ccccc2)C1 + [H] (hydrogen atom)", "enthalpy_of_homolysis_kj_per_mol": 403.7}
{"bond": "C-H", "radicals_formed": "CN(C)C1CC[C](Cc2ccccc2)C1 + [H] (hydrogen atom)", "enthalpy_of_homolysis_kj_per_mol": 397.3}
{"bond": "C-H", "radicals_formed": "CN(C)C1CCC([CH]c2ccccc2)C1 + [H] (hydrogen atom)", "enthalpy_of_homolysis_kj_per_mol": 377.2}
{"bond": "C-H", "radicals_formed": "CN(C)C1CCC(Cc2[c]cccc2)C1 + [H] (hydrogen atom)", "enthalpy_of_homolysis_kj_per_mol": 470.3}
{"bond": "C-H", "radicals_formed": "CN(C)C1CCC(Cc2c[c]ccc2)C1 + [H] (hydrogen atom)", "enthalpy_of_homolysis_kj_per_mol": 470.1}
{"bond": "C-H", "radicals_formed": "CN(C)C1CCC(Cc2cc[c]cc2)C1 + [H] (hydrogen atom)", "enthalpy_of_homolysis_kj_per_mol": 472.2}
{"bond": "C-H", "radicals_formed": "CN(C)C1[CH]C(Cc2ccccc2)CC1 + [H] (hydrogen atom)", "enthalpy_of_homolysis_kj_per_mol": 410.1}

## CN(C)C1CC(Cc2ccccc2)OC1=O

{"bond": "C-N", "radicals_formed": "[CH3] (methyl radical) + C[N]C1CC(Cc2ccccc2)OC1=O", "enthalpy_of_homolysis_kj_per_mol": 323.3}
{"bond": "C-N", "radicals_formed": "C[N]C + O=C1[CH]CC(Cc2ccccc2)O1", "enthalpy_of_homolysis_kj_per_mol": 308.1}
{"bond": "C-C", "radicals_formed": "CN(C)C1C[CH]OC1=O + [CH2]c1ccccc1 (benzyl radical)", "enthalpy_of_homolysis_kj_per_mol": 330.8}
{"bond": "C-C", "radicals_formed": "[CH2]C1CC(N(C)C)C(=O)O1 + [c]1ccccc1 (phenyl radical)", "enthalpy_of_homolysis_kj_per_mol": 441.6}
{"bond": "C-H", "radicals_formed": "[CH2]N(C)C1CC(Cc2ccccc2)OC1=O + [H] (hydrogen atom)", "enthalpy_of_homolysis_kj_per_mol": 392.0}
{"bond": "C-H", "radicals_formed": "CN(C)[C]1CC(Cc2ccccc2)OC1=O + [H] (hydrogen atom)", "enthalpy_of_homolysis_kj_per_mol": 332.8}
{"bond": "C-H", "radicals_formed": "CN(C)C1[CH]C(Cc2ccccc2)OC1=O + [H] (hydrogen atom)", "enthalpy_of_homolysis_kj_per_mol": 413.4}
{"bond": "C-H", "radicals_formed": "CN(C)C1C[C](Cc2ccccc2)OC1=O + [H] (hydrogen atom)", "enthalpy_of_homolysis_kj_per_mol": 402.3}
{"bond": "C-H", "radicals_formed": "CN(C)C1CC([CH]c2ccccc2)OC1=O + [H] (hydrogen atom)", "enthalpy_of_homolysis_kj_per_mol": 383.1}
{"bond": "C-H", "radicals_formed": "CN(C)C1CC(Cc2[c]cccc2)OC1=O + [H] (hydrogen atom)", "enthalpy_of_homolysis_kj_per_mol": 470.0}
{"bond": "C-H", "radicals_formed": "CN(C)C1CC(Cc2c[c]ccc2)OC1=O + [H] (hydrogen atom)", "enthalpy_of_homolysis_kj_per_mol": 472.2}
{"bond": "C-H", "radicals_formed": "CN(C)C1CC(Cc2cc[c]cc2)OC1=O + [H] (hydrogen atom)", "enthalpy_of_homolysis_kj_per_mol": 472.6}

## C=CC1CC(C(C)C)CO1

{"bond": "C-C", "radicals_formed": "[CH]=C (vinyl radical) + CC(C)C1C[CH]OC1", "enthalpy_of_homolysis_kj_per_mol": 400.7}
{"bond": "C-C", "radicals_formed": "C=CC1C[CH]CO1 + C[CH]C (isopropyl radical)", "enthalpy_of_homolysis_kj_per_mol": 360.2}
{"bond": "C-C", "radicals_formed": "C=CC1CC([CH]C)CO1 + [CH3] (methyl radical)", "enthalpy_of_homolysis_kj_per_mol": 370.1}
{"bond": "C-H", "radicals_formed": "[CH]=CC1CC(C(C)C)CO1 + [H] (hydrogen atom)", "enthalpy_of_homolysis_kj_per_mol": 466.5}
{"bond": "C-H", "radicals_formed": "C=[C]C1CC(C(C)C)CO1 + [H] (hydrogen atom)", "enthalpy_of_homolysis_kj_per_mol": 454.3}
{"bond": "C-H", "radicals_formed": "C=C[C]1CC(C(C)C)CO1 + [H] (hydrogen atom)", "enthalpy_of_homolysis_kj_per_mol": 325.6}
{"bond": "C-H", "radicals_formed": "C=CC1[CH]C(C(C)C)CO1 + [H] (hydrogen atom)", "enthalpy_of_homolysis_kj_per_mol": 415.5}
{"bond": "C-H", "radicals_formed": "C=CC1C[C](C(C)C)CO1 + [H] (hydrogen atom)", "enthalpy_of_homolysis_kj_per_mol": 406.2}
{"bond": "C-H", "radicals_formed": "C=CC1CC([C](C)C)CO1 + [H] (hydrogen atom)", "enthalpy_of_homolysis_kj_per_mol": 409.4}
{"bond": "C-H", "radicals_formed": "[CH2]C(C)C1COC(C=C)C1 + [H] (hydrogen atom)", "enthalpy_of_homolysis_kj_per_mol": 426.4}
{"bond": "C-H", "radicals_formed": "C=CC1CC(C(C)C)[CH]O1 + [H] (hydrogen atom)", "enthalpy_of_homolysis_kj_per_mol": 391.1}